Geometry, computed (gas phase, Å, at the energy minimum):

21
C7H8F5N
H -0.5907 3.3141 -0.1119
C 2.7549 -0.8530 -0.9817
H -1.7951 -1.5976 1.9409
F -3.0219 -0.0443 2.1851
H 0.6401 -0.3187 0.7939
C -1.4692 1.4753 0.3844
C 1.4564 -0.9584 -1.6830
F -0.9193 -0.0293 2.7885
C -0.4770 2.2419 -0.0604
H 1.5284 -1.1929 -2.7325
C 0.2391 -0.8157 -1.1338
N -0.1038 -0.5976 0.1749
H -2.4040 1.9196 0.7016
H -0.6152 -0.9196 -1.7913
F 2.6447 -0.3149 0.2503
C -1.3941 -0.0269 0.4812
F 3.3563 -2.0425 -0.8212
F 3.6191 -0.0853 -1.6602
C -1.7899 -0.5119 1.8655
H -2.1246 -0.4681 -0.2033
H 0.4658 1.8259 -0.3871

Structure: C=C[C@@H](N/C=C\C(F)(F)F)C(F)F

22
C5H10F3NO2Si
C 0.2342 1.8705 1.0947
H -0.2797 1.6211 2.0242
H 1.1517 2.4003 1.3586
H 2.1403 -1.6035 0.7199
O -1.5484 1.2636 -1.3413
H 2.6955 -0.0691 1.3866
C 1.8126 -0.6877 1.2070
F -1.5506 -2.6719 -0.7830
H 2.4452 1.1818 -1.2961
C -1.7895 0.1586 -0.9148
H 0.8831 1.2834 -2.1190
C 1.4994 0.6652 -1.4712
H 1.7248 -0.2686 -1.9880
C -1.2390 -1.8732 0.2391
Si 0.6721 0.3322 0.1546
H -0.3962 2.5395 0.5151
H 1.3848 -0.9450 2.1740
O -2.9627 -0.4595 -1.1068
F -2.2829 -1.8725 1.0714
N -0.8744 -0.5704 -0.1808
F -0.2280 -2.4479 0.8849
H -3.4923 0.1532 -1.6292

Structure: C[Si](C)(C)N(C(=O)O)C(F)(F)F

28
C8H10ClF3N2O2S2
O -1.1812 0.3752 -1.0712
C 1.0842 0.1587 2.9123
N -1.3462 -1.9644 -0.8530
N -0.9928 0.5884 1.6879
H -0.3606 1.6084 -2.4196
H -1.8240 -1.1848 -5.2253
H -1.3473 0.9346 2.5645
C -0.9437 -0.7270 -0.2477
H -0.6345 -2.2640 -2.5813
H 0.6284 0.1903 -2.0557
C -1.7475 -0.3872 1.0157
F 0.6436 -1.0024 3.3831
C -1.4102 -0.7086 -4.3708
O -0.2859 -2.4201 -1.6959
H 3.3026 2.0081 1.5834
H -2.7313 -0.0189 0.7458
C 2.7142 1.9937 0.6725
H -1.4052 -2.6703 -0.1278
S 0.9501 2.1791 0.9904
Cl -2.0960 -1.8844 2.0107
C -0.9550 -0.1435 -3.4078
C 0.4411 0.5154 1.5602
H 2.9867 2.8423 0.0489
F 2.4132 0.0816 2.8187
C -0.3899 0.5363 -2.2383
H 2.8955 1.0752 0.1164
S 0.8028 -0.8014 0.3587
F 0.7888 1.0897 3.8252

Structure: C#CCO[C@@]1(NO)S[C@](SC)(C(F)(F)F)N[C@@H]1Cl